Proton affinities of O=C(O)c1ccsc1 (calculated, isolated molecules, 298.15 K, ±0.02 eV):

ion formed: atom, proton affinity (eV)
OC(=[OH+])c1ccsc1: O, 8.561